Tautomers, computed (gas phase, 298.15 K, ±2 kJ/mol):

tautomer A: tautomer B; ΔH (A to B) (kJ/mol); ΔG (A to B) (kJ/mol); B at equilibrium (%)
- CC(O)=NC1=CC1C=C(O)O: CC(=O)NC1=CC1CC(=O)O; -148; -148; >99
- C=C(O)NC1=CC1CC(=O)O: CC(=O)NC1=CC1CC(=O)O; -99; -99; >99
- CC(=O)NC1=CC1C=C(O)O: CC(=O)NC1=CC1CC(=O)O; -100; -99; >99
- C=C(O)NC1=CC1C=C(O)O: CC(=O)NC1=CC1CC(=O)O; -204; -204; >99